Conformers, computed (isolated molecules, atoms numbered as in the SMILES, hydrogens last, ±0.004 eV)

**NC(=O)N[C@H](O)/C(=N/O)c1coc(OC(F)(F)F)c1**

| conformer | shape | ΔE (eV) |
| --- | --- | --- |
| 1 | H20-N1-C2-O3 16°; N1-C2-N4-C5 178°; C2-N4-C5-O6 -56°; N4-C5-O6-H24 59°; N4-C5-C7-N8 6°; hydrogen bond O6-H···O3 2.04 Å | 0.000 |
| 2 | H20-N1-C2-O3 -152°; N1-C2-N4-C5 173°; C2-N4-C5-O6 -60°; N4-C5-O6-H24 65°; N4-C5-C7-N8 -115°; hydrogen bond O6-H···O3 2.16 Å | 0.027 |
| 3 | H20-N1-C2-O3 13°; N1-C2-N4-C5 165°; C2-N4-C5-O6 -110°; N4-C5-O6-H24 -113°; N4-C5-C7-N8 111°; hydrogen bond O6-H···N8 1.96 Å | 0.066 |
| 4 | H20-N1-C2-O3 -12°; N1-C2-N4-C5 17°; C2-N4-C5-O6 -76°; N4-C5-O6-H24 -55°; N4-C5-C7-N8 4°; hydrogen bond N1-H···O6 2.24 Å | 0.105 |
| 5 | H20-N1-C2-O3 -10°; N1-C2-N4-C5 -2°; C2-N4-C5-O6 -63°; N4-C5-O6-H24 -95°; N4-C5-C7-N8 109°; hydrogen bond N1-H···O6 2.21 Å; hydrogen bond O6-H···N8 2.06 Å | 0.117 |

**C/C=C/[C@H]1C[C@H]1C(C)(C)C**

| conformer | shape | ΔE (eV) |
| --- | --- | --- |
| 1 | C2-C3-C4-C5 160°; C5-C6-C7-C8 32° | 0.000 |
| 2 | C2-C3-C4-C5 158°; C5-C6-C7-C8 25° | 0.001 |
| 3 | C2-C3-C4-C5 155°; C5-C6-C7-C8 140° | 0.003 |
| 4 | C2-C3-C4-C5 29°; C5-C6-C7-C8 -94° | 0.017 |

**C/C=C\[C@H]1C[C@H]1C(C)(C)C**

| conformer | shape | ΔE (eV) |
| --- | --- | --- |
| 1 | C2-C3-C4-C5 -179°; C5-C6-C7-C8 148° | 0.000 |
| 2 | C2-C3-C4-C5 55°; C5-C6-C7-C8 150° | 0.058 |
| 3 | C2-C3-C4-C5 50°; C5-C6-C7-C8 28° | 0.059 |

**C/C=C\[C@H]1C[C@@H]1C(C)(C)C**

| conformer | shape | ΔE (eV) |
| --- | --- | --- |
| 1 | C2-C3-C4-C5 150°; C5-C6-C7-C8 -30° | 0.000 |
| 2 | C2-C3-C4-C5 57°; C5-C6-C7-C8 -38° | 0.078 |
| 3 | C2-C3-C4-C5 74°; C5-C6-C7-C8 84° | 0.082 |
| 4 | C2-C3-C4-C5 -34°; C5-C6-C7-C8 -156° | 0.154 |